Geometry (computed, gas phase, Å, at the energy minimum)

41
C13H24N4
N -0.9300 1.2758 -1.8547
H 0.4740 -0.9193 1.0658
H -3.4832 -1.3519 -1.4330
H -4.2423 -1.3493 0.1594
H 3.8085 -4.2969 0.4002
H -0.0152 -3.3045 -0.6817
N -0.9385 3.8541 0.5744
H -0.8555 2.8908 2.4137
C -0.5665 5.0520 -0.1477
C 2.7873 -1.7288 -0.1920
C 1.6995 -0.7808 -0.6786
H 0.6332 3.7511 1.9941
C 0.6316 -2.8308 0.0598
C 2.7577 -4.1432 0.6487
C -0.8691 -0.8385 -0.5855
H 3.0370 -1.4960 0.8478
H 1.5696 -0.8792 -1.7608
H 0.4881 5.0542 -0.4476
H -3.5180 0.1258 -0.4777
H -0.9247 -1.2311 -1.6060
H 1.9003 0.2685 -0.4643
H -2.0113 -0.9229 1.2221
H -0.7470 5.9112 0.4929
C -3.4072 -0.9567 -0.4193
C 2.1205 -3.1065 -0.2604
H 2.2502 -5.1052 0.5730
H 0.3587 -3.2495 1.0296
H 2.1906 -3.4582 -1.2932
H -1.1883 5.1717 -1.0337
N -0.9162 2.5912 -1.4684
N -0.8631 1.4639 0.4027
H 2.7024 -3.8164 1.6889
C -0.8913 2.6751 -0.1224
H -0.9470 3.3160 -2.1581
H -2.0086 -2.4218 0.3064
C -0.8941 0.6497 -0.6982
H 3.7085 -1.6790 -0.7729
C -2.0762 -1.3364 0.2132
H -0.8132 4.6641 2.4792
C -0.4604 3.7849 1.9449
C 0.4492 -1.2973 0.0392

Structure: CC[C@@H](c1n[nH]c(N(C)C)n1)[C@@H]1CC[C@@H](C)C1

41
C13H24N4
C -1.9537 -0.6695 -0.9582
H 2.3829 0.6789 2.5320
C 0.7873 -0.9435 0.5117
H 1.9906 3.3035 1.8037
H -0.2644 -3.4538 -1.5656
H -1.3566 -1.4630 2.2423
H -2.4997 -1.0820 -1.8068
N 1.1103 0.1090 -0.3047
H -3.2881 2.4840 -0.2279
N 2.4182 2.0727 0.1224
H -2.8552 0.7544 1.9697
C 1.8449 -3.1412 -1.2549
C 2.8332 2.9443 1.2012
C -0.0543 -2.0989 0.0724
H 2.5354 3.4815 -1.3960
H 0.8870 3.2345 -0.7760
H -1.6750 2.1011 -0.8424
H 3.5424 2.4319 1.8504
N 1.2508 -0.8518 1.7418
H -1.0586 -0.1841 -1.3493
C -2.0460 -1.2192 1.4344
C -2.7791 0.3744 -0.1929
C 1.8183 0.8956 0.4852
H 1.9766 -3.9112 -0.4936
H -3.0987 1.7635 -1.8269
H -3.0154 -1.6586 1.6779
H -3.8236 0.0465 -0.1581
H 1.6403 2.0046 -1.8032
C 1.8309 2.7390 -1.0284
H -2.0736 -2.6934 -0.1601
H -1.2398 0.7800 1.2542
H 0.0961 -2.8755 0.8277
H 3.3453 3.8024 0.7743
N 1.9007 0.3531 1.7170
C -2.7123 1.7612 -0.8071
H 2.1306 -3.5660 -2.2164
C -1.5588 -1.7584 0.0701
C -2.2146 0.2831 1.2234
H 0.3034 -1.8598 -2.0335
C 0.4076 -2.6412 -1.2796
H 2.5346 -2.3279 -1.0300

Structure: CC[C@@H](c1n[nH]c(N(C)C)n1)[C@H]1CC[C@@H](C)C1

29
C11H13BO4
H -2.6948 1.4874 -1.6007
C 2.1513 0.2417 -0.2240
H -2.9534 -1.9968 0.8588
H 1.3123 -0.4403 1.6307
H -4.6105 -0.0401 -1.8233
C -3.0018 -0.2740 -0.4160
H 0.7897 2.4789 0.9781
C 1.3629 1.6983 1.4777
H 4.4909 -0.4945 -0.9725
H -0.6272 -1.6549 1.5847
C -2.2498 0.7987 -0.8940
H 1.1857 1.7492 2.5476
C -4.4305 -0.4677 -0.8389
C -2.3957 -1.1485 0.4832
H 2.3618 -3.0740 -0.7292
C 3.2218 1.1930 0.2523
H 1.7579 0.6756 -1.1519
C -0.9381 0.9945 -0.4806
O 4.0135 -1.3362 -1.0231
H -5.1106 0.0170 -0.1373
H -4.6891 -1.5245 -0.8722
H -0.3824 1.8344 -0.8798
O 1.9173 -2.2620 -0.4741
C -0.3361 0.1217 0.4264
O 4.3503 1.2868 -0.1597
B 2.7397 -1.1860 -0.5951
C 1.0862 0.3163 0.8773
O 2.7625 1.9595 1.2569
C -1.0836 -0.9535 0.8987

Structure: Cc1ccc([C@@H]2COC(=O)[C@H]2B(O)O)cc1

31
C12H12N4O3
H -3.5620 -0.1894 0.8562
C -1.2046 -1.5027 2.0815
O -0.1144 -1.9515 2.3950
H 0.3303 0.7098 -4.9051
N 3.1398 0.5842 2.5514
C -2.5975 -0.2299 0.3815
N 3.2071 1.8421 2.1094
C -1.4068 -0.8005 0.8098
H 2.6445 3.1623 0.6582
N 1.8545 1.3027 0.2161
C -2.3954 -1.6489 2.9965
H 0.9537 2.0964 -3.9926
C 1.7932 0.0529 0.6533
H -3.0421 0.8318 -1.3948
O -1.4437 1.3912 -3.1526
H 1.9922 0.6666 -4.2480
C -0.6879 0.7094 -2.4951
H 1.4223 -0.9496 -1.1690
O 0.5566 0.4043 -2.8618
C 2.4455 -0.2950 1.8429
H -3.2017 -2.1808 2.4921
C 0.9787 1.0145 -4.0883
N -2.3848 0.3254 -0.8256
H 2.3925 -1.2983 2.2386
C 2.5691 2.1339 0.9829
H -2.7720 -0.6677 3.2855
H 1.1252 -1.9317 0.2821
C -0.4340 -0.5703 -0.2122
C 1.0146 -0.9457 -0.1609
C -1.0794 0.1318 -1.2096
H -2.0935 -2.1974 3.8828

Structure: COC(=O)c1[nH]cc(C(C)=O)c1Cc1cnncn1